# Heats of reaction (computed, isolated molecules, 298.15 K, machine-learned potential, ±0.6 kcal/mol)

reaction	type	heat of reaction (kcal/mol)	ΔG (kcal/mol)
FC(F)Cc1nnns1 + methane, C → CC(F)F + Cc1nnns1	exchange of groups with methane	-0.9	-3.5
FC(F)N(CCl)C1CO1 + chlorine, ClCl → FC(F)N(CCl)C1(Cl)CO1 + hydrogen chloride, Cl	chlorination of a saturated carbon	-28.7	-27.5
FC(F)N1CCCC1Cl + chlorine, ClCl → FC(F)N1CC(Cl)CC1Cl + hydrogen chloride, Cl	chlorination of a saturated carbon	-28.2	-27.5
FC(F)Nc1cnon1 + chlorine, ClCl → FC(F)Nc1nonc1Cl + hydrogen chloride, Cl	chlorination of the aromatic ring	-24.9	-24.6
FC(F)OC1CCS1 + hydrogen peroxide, OO → O=S1CCC1OC(F)F + water, O	oxidation of the sulfur atom with hydrogen peroxide	-51.4	-50.2
FC(F)Oc1cnc[nH]1 + nitric acid, O[N+](=O)[O-] → O=[N+]([O-])c1ncc(OC(F)F)[nH]1 + water, O	nitration of the aromatic ring with nitric acid	-25.4	-23.9
FC(F)Oc1ncns1 + chlorine, ClCl → FC(F)Oc1nc(Cl)ns1 + hydrogen chloride, Cl	chlorination of the aromatic ring	-26.9	-26.4